Bond lengths and angles, calculated (isolated molecules, atoms numbered as in the SMILES, hydrogens last)

**CC(C)(C)[C@@](N)(C[C@@H]1CC[C@H]2CCC[C@@H]2NC1)[C@@]1(CCO)C[C@@H]1F**

bond,length (Å)
C1-C2,1.535
C2-C3,1.535
C2-C4,1.535
C2-C5,1.589
C5-N6,1.473
C5-C7,1.544
C7-C8,1.538
C8-C9,1.551
C9-C10,1.531
C10-C11,1.522
C11-C12,1.531
C12-C13,1.545
C13-C14,1.543
C14-C15,1.524
C15-N16,1.452
N16-C17,1.465
C5-C18,1.551
C18-C19,1.532
C19-C20,1.521
C20-O21,1.421
C18-C22,1.527
C22-C23,1.478
C23-F24,1.385
C17-C8,1.537
C23-C18,1.502
C15-C11,1.528

angle,value (degrees)
C1-C2-C3,107.7
C1-C2-C4,106.7
C1-C2-C5,110.0
C3-C2-C4,105.6
C3-C2-C5,111.5
C4-C2-C5,114.9
C2-C5-N6,109.8
C2-C5-C7,109.5
C2-C5-C18,112.7
N6-C5-C7,107.4
N6-C5-C18,107.8
C7-C5-C18,109.5
C5-C7-C8,118.8
C7-C8-C9,109.9

**CC(C)(C)[C@@](N)(O)[C@@H](NC(=O)Nc1nnno1)c1ccncn1**

bond,length (Å)
C1-C2,1.530
C2-C3,1.536
C2-C4,1.532
C2-C5,1.559
C5-N6,1.453
C5-O7,1.418
C5-C8,1.571
C8-N9,1.447
N9-C10,1.334
C10=O11,1.224
C10-N12,1.408
N12-C13,1.349
C13:N14,1.308
N14:N15,1.369
N15:N16,1.241
N16:O17,1.457
C8-C18,1.511
C18:C19,1.390
C19:C20,1.384
C20:N21,1.337
N21:C22,1.329
C22:N23,1.334
O17:C13,1.318
N23:C18,1.334

angle,value (degrees)
C1-C2-C3,107.8
C1-C2-C4,108.8
C1-C2-C5,110.7
C3-C2-C4,107.5
C3-C2-C5,108.3
C4-C2-C5,113.4
C2-C5-N6,110.0
C2-C5-O7,105.4
C2-C5-C8,117.7
N6-C5-O7,112.4
N6-C5-C8,104.2
O7-C5-C8,107.3
C5-C8-N9,114.1
C5-C8-C18,115.5

**CC(C)(C)[C@@](N)(O)[C@H](NC(=O)Nc1nnno1)c1ccncn1**

bond,length (Å)
C1-C2,1.529
C2-C3,1.533
C2-C4,1.534
C2-C5,1.558
C5-N6,1.436
C5-O7,1.439
C5-C8,1.569
C8-N9,1.444
N9-C10,1.337
C10=O11,1.219
C10-N12,1.413
N12-C13,1.347
C13:N14,1.309
N14:N15,1.369
N15:N16,1.241
N16:O17,1.457
C8-C18,1.511
C18:C19,1.390
C19:C20,1.384
C20:N21,1.337
N21:C22,1.329
C22:N23,1.334
O17:C13,1.319
N23:C18,1.334

angle,value (degrees)
C1-C2-C3,109.1
C1-C2-C4,108.4
C1-C2-C5,111.2
C3-C2-C4,107.0
C3-C2-C5,112.7
C4-C2-C5,108.2
C2-C5-N6,109.7
C2-C5-O7,105.9
C2-C5-C8,118.0
N6-C5-O7,112.6
N6-C5-C8,105.5
O7-C5-C8,105.3
C5-C8-N9,114.6
C5-C8-C18,114.8